Calculated bond dissociation enthalpy by substituent (isolated molecules, 298.15 K, from a machine-learned potential, ±0.5 kcal/mol)

| substituent | molecule | product | bond dissociation enthalpy (kcal/mol) |
| --- | --- | --- | --- |
| propynyl | CC#CCC(=O)C(O)[N+](=O)[O-] | CC#CC[C]=O + O=[N+]([O-])[CH]O | 70.2 |
| formyl | O=CCC(=O)C(O)[N+](=O)[O-] | O=[C]CC=O + O=[N+]([O-])[CH]O | 70.2 |
| cyclopropyl | O=C(CC1CC1)C(O)[N+](=O)[O-] | O=[C]CC1CC1 + O=[N+]([O-])[CH]O | 70.5 |
| H | CC(=O)C(O)[N+](=O)[O-] | C[C]=O + O=[N+]([O-])[CH]O | 69.7 |
| phenyl | O=C(Cc1ccccc1)C(O)[N+](=O)[O-] | O=[C]Cc1ccccc1 + O=[N+]([O-])[CH]O | 71.2 |
| cyano | N#CCC(=O)C(O)[N+](=O)[O-] | N#CC[C]=O + O=[N+]([O-])[CH]O | 69.1 |

| substituent | molecule | product | bond dissociation enthalpy (kcal/mol) |
| --- | --- | --- | --- |
| amino | CC(=O)CNC(=O)NCN | CC(=O)CN[C]=O + [NH]CN | 93.9 |
| cyano | CC(=O)CNC(=O)NCC#N | CC(=O)CN[C]=O + N#CC[NH] | 95.3 |
| H | CNC(=O)NCC(C)=O | C[NH] + CC(=O)CN[C]=O | 94.4 |
| tert-butyl | CC(=O)CNC(=O)NCC(C)(C)C | CC(=O)CN[C]=O + CC(C)(C)C[NH] | 94.5 |
| acetamido | CC(=O)CNC(=O)NCNC(C)=O | CC(=O)CN[C]=O + CC(=O)NC[NH] | 98.1 |
| isopropyl | CC(=O)CNC(=O)NCC(C)C | CC(=O)CN[C]=O + CC(C)C[NH] | 94.4 |
| phenyl | CC(=O)CNC(=O)NCc1ccccc1 | CC(=O)CN[C]=O + [NH]Cc1ccccc1 | 95.4 |
| nitro | CC(=O)CNC(=O)NC[N+](=O)[O-] | CC(=O)CN[C]=O + [NH]C[N+](=O)[O-] | 95.7 |
| acetoxy | CC(=O)CNC(=O)NCOC(C)=O | CC(=O)CN[C]=O + CC(=O)OC[NH] | 96.9 |
| formyl | CC(=O)CNC(=O)NCC=O | CC(=O)CN[C]=O + [NH]CC=O | 95.7 |
| mercapto | CC(=O)CNC(=O)NCS | CC(=O)CN[C]=O + [NH]CS | 94.5 |
| hydroxymethyl | CC(=O)CNC(=O)NCCO | CC(=O)CN[C]=O + [NH]CCO | 94.3 |

| substituent | molecule | product | bond dissociation enthalpy (kcal/mol) |
| --- | --- | --- | --- |
| 4-pyridyl | OCC(CO)c1ccncc1 | OC[C](CO)c1ccncc1 + [H] | 90.4 |
| cyano | N#CC(CO)CO | N#C[C](CO)CO + [H] | 93.2 |
| hydroxy | OCC(O)CO (glycerol) | OC[C](O)CO + [H] | 95.6 |
| carboxymethyl | O=C(O)CC(CO)CO | O=C(O)C[C](CO)CO + [H] | 97.5 |
| propynyl | CC#CC(CO)CO | CC#C[C](CO)CO + [H] | 88.8 |
| mercapto | OCC(S)CO | OC[C](S)CO + [H] | 94.8 |
| propargyl | C#CCC(CO)CO | C#CC[C](CO)CO + [H] | 98.9 |
| methoxy | COC(CO)CO | CO[C](CO)CO + [H] | 94.4 |
| cyclopropyl | OCC(CO)C1CC1 | OC[C](CO)C1CC1 + [H] | 96.1 |
| tert-butyl | CC(C)(C)C(CO)CO | CC(C)(C)[C](CO)CO + [H] | 96.4 |
| fluoro | OCC(F)CO | OC[C](F)CO + [H] | 99.5 |
| H | OCCCO | OC[CH]CO + [H] | 101.0 |